Calculated positions (Å) and forces (kJ/mol/Å, ±0.9), distorted molecules. Atoms in the order of the SMILES, hydrogens last

c1ccc(O[C@H]2O[C@@H]2c2ccncc2)cc1

Energy above the relaxed shape: 936.6 kJ/mol

atom x y z Fx Fy Fz
C1 0.284 -0.764 4.930 -105.3 -123.2 -318.9
C2 0.653 -1.978 4.194 -304.0 985.4 -30.5
C3 0.827 -1.778 2.912 348.5 -728.7 -158.3
C4 0.793 -0.796 2.047 -381.5 570.3 -21.7
O5 0.869 -1.107 0.712 -68.1 165.6 48.6
C6 0.128 -0.147 0.028 834.3 -165.5 -469.6
O7 0.770 1.078 -0.366 193.3 323.1 474.1
C8 0.875 0.185 -1.279 -593.6 -159.6 -490.1
C9 -0.069 0.639 -2.610 1123.6 -1568.2 170.3
C10 0.144 -0.371 -3.715 -590.4 875.2 -305.6
C11 -0.480 0.120 -4.994 -234.5 435.3 1277.9
N12 -1.629 1.071 -4.832 335.0 -162.0 -223.5
C13 -1.552 1.826 -3.796 -66.5 159.0 31.6
C14 -0.701 1.633 -2.643 -807.2 900.9 -348.6
C15 0.154 0.438 2.528 149.2 -475.3 327.1
C16 -0.119 0.255 4.129 29.8 520.6 -415.9
H17 -0.088 -0.753 5.902 10.1 -8.1 171.2
H18 0.947 -2.607 4.791 271.6 -747.9 470.2
H19 1.263 -2.711 2.450 -55.2 69.9 -0.3
H20 -0.795 0.063 0.106 -652.4 27.8 110.8
H21 1.682 -0.384 -1.653 146.0 -22.1 48.6
H22 0.812 -1.056 -3.848 391.1 -394.7 18.5
H23 -0.416 -0.452 -5.707 26.8 -501.1 -775.5
H24 -2.207 2.731 -3.824 16.8 -99.6 31.7
H25 -1.001 2.141 -1.829 -12.5 220.4 266.9
H26 -0.152 1.145 1.777 -19.1 84.2 92.6
H27 -0.458 1.292 4.470 14.6 -182.1 18.4

OCC1=NNCC1

Energy above the relaxed shape: 95.9 kJ/mol

atom x y z Fx Fy Fz
O1 0.219 2.643 1.025 1.5 -1.9 -1.3
C2 0.964 1.648 0.368 2.9 3.4 -1.0
C3 0.188 0.390 0.177 14.9 8.9 -21.2
N4 -0.997 0.279 0.645 5.7 -5.4 -0.6
N5 -1.444 -1.037 0.436 0.5 1.0 1.8
C6 -0.646 -1.592 -0.670 4.9 -3.0 -24.2
C7 0.687 -0.877 -0.465 172.2 62.0 -299.0
H8 -0.615 2.233 1.281 -2.0 0.8 1.9
H9 1.289 2.022 -0.608 -1.1 -2.3 1.8
H10 1.871 1.420 0.940 -0.4 -1.0 -1.1
H11 -2.437 -1.008 0.253 -0.4 -0.7 -2.2
H12 -0.583 -2.673 -0.590 2.8 1.6 0.1
H13 -1.069 -1.321 -1.642 -0.8 -1.8 2.6
H14 1.331 -1.416 0.235 17.2 4.5 -27.8
H15 1.408 -0.662 -1.661 -217.8 -65.9 370.2